Conformers (calculated, isolated molecules, atoms numbered as in the SMILES, hydrogens last, ±0.004 eV)

O=C(O)CCOC(=O)OCS

conformer	shape	relative energy (eV)
1	O1-C2-O3-H12 0°; O1-C2-C4-C5 2°; C2-C4-C5-O6 -175°; C4-C5-O6-C7 -79°; C5-O6-C7-O8 0°	0.000
2	O1-C2-O3-H12 0°; O1-C2-C4-C5 0°; C2-C4-C5-O6 175°; C4-C5-O6-C7 79°; C5-O6-C7-O8 0°	0.109
3	O1-C2-O3-H12 0°; O1-C2-C4-C5 -20°; C2-C4-C5-O6 -70°; C4-C5-O6-C7 173°; C5-O6-C7-O8 2°	0.109
4	O1-C2-O3-H12 0°; O1-C2-C4-C5 0°; C2-C4-C5-O6 -179°; C4-C5-O6-C7 179°; C5-O6-C7-O8 0°	0.127
5	O1-C2-O3-H12 0°; O1-C2-C4-C5 0°; C2-C4-C5-O6 178°; C4-C5-O6-C7 179°; C5-O6-C7-O8 180°	0.133

19
O=C(O)CCOC(=O)OCS conformer 1, 0.000 eV
O -1.431 -1.937 -2.875
C -0.951 -0.836 -2.796
O -0.529 -0.143 -3.870
C -0.750 -0.066 -1.524
C -1.198 -0.876 -0.327
O -1.112 -0.087 0.872
C 0.110 0.024 1.379
O 1.116 -0.465 0.930
O 0.034 0.770 2.482
C 1.294 1.014 3.110
S 2.303 2.248 2.281
H -0.693 -0.705 -4.638
H -1.312 0.866 -1.592
H 0.304 0.198 -1.441
H -2.245 -1.147 -0.406
H -0.601 -1.776 -0.216
H 1.844 0.084 3.202
H 1.045 1.413 4.087
H 2.772 1.421 1.341

19
O=C(O)CCOC(=O)OCS conformer 2, 0.109 eV
O 1.981 -3.086 1.271
C 0.809 -2.820 1.334
O -0.051 -3.489 2.125
C 0.122 -1.732 0.563
C 1.103 -0.999 -0.327
O 0.414 -0.037 -1.144
C 0.101 1.096 -0.523
O 0.339 1.369 0.626
O -0.528 1.886 -1.396
C -0.947 3.138 -0.830
S -1.689 4.149 -2.099
H 0.467 -4.162 2.584
H -0.341 -1.047 1.272
H -0.677 -2.178 -0.029
H 1.867 -0.499 0.261
H 1.576 -1.675 -1.031
H -1.636 2.952 -0.013
H -0.083 3.678 -0.451
H -2.827 3.454 -2.193

19
O=C(O)CCOC(=O)OCS conformer 3, 0.109 eV
O 0.597 -0.974 2.623
C -0.601 -0.893 2.630
O -1.302 -0.458 3.695
C -1.511 -1.291 1.498
C -0.777 -1.362 0.185
O -0.463 -0.007 -0.174
C 0.313 0.104 -1.248
O 0.726 -0.804 -1.921
O 0.548 1.402 -1.456
C 1.414 1.649 -2.574
S 1.538 3.408 -2.855
H -0.655 -0.250 4.381
H -2.348 -0.598 1.446
H -1.920 -2.274 1.742
H 0.143 -1.932 0.273
H -1.399 -1.801 -0.592
H 0.994 1.206 -3.473
H 2.386 1.208 -2.380
H 2.318 3.669 -1.801

19
O=C(O)CCOC(=O)OCS conformer 4, 0.127 eV
O -0.311 2.257 3.094
C 0.604 1.476 3.068
O 1.484 1.344 4.077
C 0.914 0.538 1.938
C -0.078 0.698 0.812
O 0.311 -0.257 -0.188
C -0.482 -0.273 -1.257
O -1.446 0.422 -1.436
O -0.019 -1.200 -2.101
C -0.809 -1.327 -3.292
S -0.045 -2.505 -4.394
H 1.219 1.976 4.757
H 1.930 0.729 1.595
H 0.902 -0.482 2.322
H -0.056 1.700 0.390
H -1.095 0.493 1.138
H -0.845 -0.374 -3.814
H -1.819 -1.624 -3.026
H -0.358 -3.593 -3.683

CC#Cc1cc(NC(C)=O)[nH]n1

conformer	shape	relative energy (eV)
1	C5-C6-N7-C8 -180°; C6-N7-C8-C9 179°; hydrogen bond N11-H···O10 2.07 Å	0.000
2	C5-C6-N7-C8 1°; C6-N7-C8-C9 178°	0.232
3	C5-C6-N7-C8 0°; C6-N7-C8-C9 0°	0.287
4	C5-C6-N7-C8 180°; C6-N7-C8-C9 0°	0.322

O/N=C(/C=N/O)c1nnc2nnsc2n1

conformer	shape	relative energy (eV)
1	H16-O1-N2-C3 179°; N2-C3-C4-N5 -179°; C4-N5-O6-H18 179°; N2-C3-C7-N8 -92°	0.000
2	H16-O1-N2-C3 -15°; N2-C3-C4-N5 -159°; C4-N5-O6-H18 178°; N2-C3-C7-N8 -144°; hydrogen bond O1-H···N15 1.82 Å	0.180

18
O/N=C(/C=N/O)c1nnc2nnsc2n1 conformer 1, 0.000 eV
O -2.393 -1.477 -0.812
N -1.968 -1.714 0.487
C -0.883 -1.079 0.743
C -0.323 -1.239 2.072
N 0.753 -0.604 2.346
O 1.159 -0.866 3.645
C -0.189 -0.213 -0.251
N 0.760 -0.841 -0.981
N 1.429 -0.156 -1.883
C 1.112 1.130 -2.006
N 1.734 1.976 -2.908
N 1.284 3.154 -2.861
S 0.015 3.381 -1.683
C 0.119 1.742 -1.229
N -0.564 1.060 -0.315
H -3.186 -2.015 -0.877
H -0.823 -1.885 2.786
H 1.966 -0.352 3.726

18
O/N=C(/C=N/O)c1nnc2nnsc2n1 conformer 2, 0.180 eV
O 2.431 -1.209 -1.406
N 2.265 0.138 -1.347
C 1.213 0.629 -0.768
C 1.219 2.090 -0.708
N 0.500 2.693 0.157
O 0.699 4.066 0.079
C 0.082 -0.155 -0.225
N -1.147 0.413 -0.352
N -2.201 -0.229 0.088
C -1.994 -1.419 0.654
N -3.012 -2.197 1.171
N -2.605 -3.304 1.616
S -0.878 -3.540 1.448
C -0.726 -2.007 0.727
N 0.347 -1.367 0.268
H 1.811 -1.626 -0.778
H 1.899 2.617 -1.368
H 0.095 4.407 0.744

O/N=C/C(=N\O)c1nnc2nnsc2n1

conformer	shape	relative energy (eV)
1	H16-O1-N2-C3 -178°; N2-C3-C4-N5 168°; C4-N5-O6-H18 178°; C3-C4-C7-N8 -60°	0.000
2	H16-O1-N2-C3 180°; N2-C3-C4-N5 -169°; C4-N5-O6-H18 -180°; C3-C4-C7-N8 -122°	0.010
3	H16-O1-N2-C3 -180°; N2-C3-C4-N5 0°; C4-N5-O6-H18 0°; C3-C4-C7-N8 175°; hydrogen bond O6-H···N2 1.73 Å	0.042
4	H16-O1-N2-C3 -180°; N2-C3-C4-N5 1°; C4-N5-O6-H18 -180°; C3-C4-C7-N8 24°	0.126

18
O/N=C/C(=N\O)c1nnc2nnsc2n1 conformer 1, 0.000 eV
O -0.861 -1.891 -3.176
N -0.517 -1.166 -2.049
C -1.559 -0.682 -1.486
C -1.356 0.120 -0.286
N -2.246 0.859 0.270
O -3.450 0.824 -0.420
C -0.038 0.117 0.401
N 0.368 -1.102 0.837
N 1.507 -1.207 1.481
C 2.197 -0.081 1.656
N 3.415 -0.036 2.310
N 3.895 1.131 2.367
S 2.895 2.343 1.611
C 1.742 1.160 1.192
N 0.590 1.279 0.540
H -0.014 -2.219 -3.488
H -2.555 -0.837 -1.879
H -4.013 1.387 0.117

18
O/N=C/C(=N\O)c1nnc2nnsc2n1 conformer 2, 0.010 eV
O 2.215 2.925 -0.361
N 1.280 1.907 -0.275
C 0.817 1.820 0.914
C -0.192 0.800 1.173
N -0.893 0.710 2.245
O -0.587 1.717 3.150
C -0.471 -0.250 0.160
N -1.748 -0.306 -0.286
N -2.079 -1.230 -1.164
C -1.112 -2.049 -1.562
N -1.311 -3.065 -2.481
N -0.260 -3.722 -2.718
S 1.137 -3.168 -1.829
C 0.203 -1.951 -1.084
N 0.549 -1.030 -0.195
H 2.485 2.893 -1.282
H 1.137 2.483 1.708
H -1.172 1.516 3.885

18
O/N=C/C(=N\O)c1nnc2nnsc2n1 conformer 3, 0.042 eV
O -3.593 0.995 1.544
N -3.004 -0.029 0.822
C -1.761 0.202 0.610
C -0.951 -0.759 -0.138
N -1.340 -1.884 -0.658
O -2.630 -2.238 -0.506
C 0.477 -0.419 -0.340
N 1.253 -1.363 -0.943
N 2.520 -1.111 -1.152
C 2.981 0.074 -0.748
N 4.296 0.468 -0.900
N 4.518 1.622 -0.440
S 3.106 2.385 0.252
C 2.161 1.018 -0.123
N 0.872 0.778 0.091
H -4.504 0.705 1.641
H -1.295 1.108 0.978
H -3.105 -1.549 0.009

18
O/N=C/C(=N\O)c1nnc2nnsc2n1 conformer 4, 0.126 eV
O -0.932 3.894 1.423
N -0.511 3.237 0.270
C -0.422 1.981 0.513
C 0.013 1.011 -0.494
N 0.377 1.199 -1.717
O 0.347 2.513 -2.099
C 0.039 -0.418 -0.086
N -0.791 -0.732 0.938
N -0.866 -1.975 1.363
C -0.103 -2.861 0.736
N -0.072 -4.204 1.067
N 0.737 -4.862 0.356
S 1.582 -3.901 -0.832
C 0.758 -2.500 -0.313
N 0.851 -1.251 -0.741
H -0.971 4.810 1.137
H -0.673 1.594 1.494
H 0.638 2.465 -3.015

O/N=C\C(=N/O)c1nnc2nnsc2n1

conformer	shape	relative energy (eV)
1	H16-O1-N2-C3 -178°; N2-C3-C4-N5 -139°; C4-N5-O6-H18 -178°; C3-C4-C7-N8 37°	0.000
2	H16-O1-N2-C3 179°; N2-C3-C4-N5 -140°; C4-N5-O6-H18 -179°; C3-C4-C7-N8 -144°	0.022
3	H16-O1-N2-C3 -179°; N2-C3-C4-N5 -85°; C4-N5-O6-H18 -180°; C3-C4-C7-N8 14°	0.085

18
O/N=C\C(=N/O)c1nnc2nnsc2n1 conformer 1, 0.000 eV
O 0.773 1.967 1.241
N 1.845 1.295 1.823
C 1.679 0.028 1.796
C 0.529 -0.681 1.206
N -0.028 -1.702 1.748
O 0.536 -1.991 2.979
C 0.003 -0.303 -0.125
N 0.963 0.064 -1.011
N 0.617 0.411 -2.228
C -0.684 0.374 -2.509
N -1.201 0.718 -3.744
N -2.458 0.606 -3.796
S -3.179 0.055 -2.306
C -1.644 -0.024 -1.568
N -1.307 -0.374 -0.332
H 1.046 2.886 1.297
H 2.452 -0.548 2.281
H 0.058 -2.780 3.248

18
O/N=C\C(=N/O)c1nnc2nnsc2n1 conformer 2, 0.022 eV
O -1.374 0.183 -1.926
N -1.078 -1.136 -2.261
C 0.048 -1.506 -1.785
C 0.951 -0.691 -0.951
N 2.227 -0.692 -1.085
O 2.622 -1.483 -2.150
C 0.422 0.108 0.177
N 1.013 1.308 0.392
N 0.590 2.057 1.386
C -0.417 1.579 2.111
N -0.974 2.265 3.175
N -1.916 1.631 3.727
S -2.245 0.077 2.995
C -1.002 0.330 1.857
N -0.575 -0.442 0.866
H -2.224 0.321 -2.350
H 0.354 -2.505 -2.056
H 3.579 -1.405 -2.122

18
O/N=C\C(=N/O)c1nnc2nnsc2n1 conformer 3, 0.085 eV
O 0.118 -1.422 -2.698
N 1.467 -1.122 -2.503
C 1.608 -0.149 -1.693
C 0.480 0.580 -1.056
N -0.152 1.550 -1.604
O 0.325 1.809 -2.873
C 0.072 0.207 0.312
N 0.973 -0.579 0.950
N 0.733 -0.976 2.181
C -0.408 -0.565 2.722
N -0.800 -0.900 4.006
N -1.917 -0.405 4.320
S -2.648 0.554 3.054
C -1.319 0.249 2.029
N -1.091 0.653 0.790
H 0.156 -2.164 -3.306
H 2.627 0.135 -1.475
H -0.222 2.546 -3.156

CC(C)[C@H](C)c1ccnc(NC(=O)Nc2ncncn2)c1

conformer	shape	relative energy (eV)
1	C1-C2-C4-C5 -56°; C2-C4-C6-C7 -115°; N9-C10-N11-C12 -179°; C10-N11-C12-O13 0°; N11-C12-N14-C15 0°; hydrogen bond N11-H···N20 1.93 Å	0.000
2	C1-C2-C4-C5 -170°; C2-C4-C6-C7 -97°; N9-C10-N11-C12 175°; C10-N11-C12-O13 2°; N11-C12-N14-C15 1°; hydrogen bond N11-H···N16 1.93 Å	0.027
3	C1-C2-C4-C5 63°; C2-C4-C6-C7 -77°; N9-C10-N11-C12 178°; C10-N11-C12-O13 0°; N11-C12-N14-C15 0°; hydrogen bond N11-H···N20 1.93 Å	0.034
4	C1-C2-C4-C5 62°; C2-C4-C6-C7 -73°; N9-C10-N11-C12 179°; C10-N11-C12-O13 -1°; N11-C12-N14-C15 0°; hydrogen bond N11-H···N16 1.93 Å	0.034